Computed conformers (isolated molecules, atoms numbered as in the SMILES, hydrogens last, from a machine-learned potential, ±0.004 eV)

COC(=O)N1C[C@@H](C(C)=O)[C@](C#N)(C(=O)OC)C1:

conformer	shape	relative energy (eV)
1	C1-O2-C3-O4 0°; O2-C3-N5-C6 -176°; C6-C7-C8-C9 -41°; C7-C11-C14-O15 -44°; C11-C14-O16-C17 -179°	0.000
2	C1-O2-C3-O4 0°; O2-C3-N5-C6 8°; C6-C7-C8-C9 -42°; C7-C11-C14-O15 -42°; C11-C14-O16-C17 -179°	0.001
3	C1-O2-C3-O4 0°; O2-C3-N5-C6 -173°; C6-C7-C8-C9 -93°; C7-C11-C14-O15 6°; C11-C14-O16-C17 -179°	0.049
4	C1-O2-C3-O4 0°; O2-C3-N5-C6 8°; C6-C7-C8-C9 167°; C7-C11-C14-O15 131°; C11-C14-O16-C17 -178°	0.079

CCCC#CCSC:

conformer	shape	relative energy (eV)
1	C1-C2-C3-C4 62°; C5-C6-S7-C8 -60°	0.000
2	C1-C2-C3-C4 63°; C5-C6-S7-C8 61°	0.004
3	C1-C2-C3-C4 -63°; C5-C6-S7-C8 -61°	0.015
4	C1-C2-C3-C4 179°; C5-C6-S7-C8 60°	0.017
5	C1-C2-C3-C4 -179°; C5-C6-S7-C8 -60°	0.020

C=C[C@@H]1C[C@@](F)(Oc2nn[nH]n2)S[C@@](C)(Br)CN1:

conformer	shape	relative energy (eV)
1	C1-C2-C3-C4 135°; C4-C5-O7-C8 179°; C5-O7-C8-N9 24°	0.000
2	C1-C2-C3-C4 2°; C4-C5-O7-C8 178°; C5-O7-C8-N9 25°	0.001
3	C1-C2-C3-C4 109°; C4-C5-O7-C8 -56°; C5-O7-C8-N9 1°	0.051
4	C1-C2-C3-C4 134°; C4-C5-O7-C8 -56°; C5-O7-C8-N9 -3°	0.080
5	C1-C2-C3-C4 112°; C4-C5-O7-C8 60°; C5-O7-C8-N9 -12°	0.091